Tautomeric equilibria (calculated, gas phase, 298.15 K, ±0.4 to 0.8 kcal/mol)

tautomer A	tautomer B	ΔH (A to B) (kcal/mol)	ΔG (A to B) (kcal/mol)	B at equilibrium (%)
CCc1cscc1S	CCC1=CSCC1=S	7.7	8.0	<1
CS(=O)(=O)C(NC(=O)c1ccccc1)S(C)(=O)=O	CS(=O)(=O)C(N=C(O)c1ccccc1)S(C)(=O)=O	8.4	8.8	<1
C=CS(=O)(=O)CCCC(C)=O	C=CS(=O)(=O)CCCC(=C)O	13.8	13.1	<1
C=CS(=O)(=O)CCCC(C)=O	C=CS(=O)(=O)CCC=C(C)O	11.2	11.0	<1
CS(=O)(=O)C1=NOCC1	CS(=O)(=O)C1=CCON1	15.6	15.4	<1
CC(C)(C)CC(=O)Nc1cccc(S)c1	CC(C)(C)C=C(O)NC1=CC=CC(=S)C1	46.9	46.5	<1
CC(C)(C)CC(=O)Nc1cccc(S)c1	CC(C)(C)CC(=O)NC1=CC(=S)CC=C1	22.7	22.6	<1
CC(C)(C)CC(=O)Nc1cccc(S)c1	CC(C)(C)CC(O)=Nc1cccc(S)c1	10.7	10.7	<1
CC(C)(C)CC(=O)Nc1cccc(S)c1	CC(C)(C)C=C(O)N=C1C=CCC(S)=C1	44.7	43.8	<1
CC(=O)NCC(=O)OCC(N)=O	C=C(O)NC=C(O)OCC(N)=O	51.7	51.6	<1
CC(=O)NCC(=O)OCC(N)=O	CC(O)=NCC(=O)OC=C(N)O	40.6	40.8	<1
CC(=O)NCC(=O)OCC(N)=O	CC(=O)NC=C(O)OCC(=N)O	35.0	35.3	<1
CC(=O)NCC(=O)OCC(N)=O	CC(=O)NC=C(O)OC=C(N)O	48.2	48.3	<1
CC(=O)C1CCCCC1[N+](=O)[O-]	C=C(O)C1CCCC=C1[NH+]([O-])O	42.7	44.4	<1
CC(=O)C1CCCCC1[N+](=O)[O-]	CC(O)=C1CCCCC1[N+](=O)[O-]	11.0	11.6	<1
CC(=O)C1CCCCC1[N+](=O)[O-]	CC(=O)C1=C([NH+]([O-])O)CCCC1	31.4	31.0	<1
CC(=O)C1CCCCC1[N+](=O)[O-]	CC(O)=C1CCCCC1=[N+]([O-])O	16.7	17.0	<1
C=COC(C=COC(C)=O)C1CO1	C=COC(C=COC(=C)O)C1CO1	25.9	26.5	<1
COC(=O)CC(Cc1ccccc1)C(=O)NCO	COC(O)=CC(Cc1ccccc1)C(=O)NCO	22.7	22.9	<1
COC(=O)CC(Cc1ccccc1)C(=O)NCO	COC(O)=CC(Cc1ccccc1)=C(O)NCO	45.7	46.3	<1
COC(=O)CC(Cc1ccccc1)C(=O)NCO	COC(=O)CC(Cc1ccccc1)C(O)=NCO	14.1	14.2	<1
COC(=O)CC(Cc1ccccc1)C(=O)NCO	COC(=O)CC(Cc1ccccc1)=C(O)NCO	23.9	24.9	<1
C=CCCC(C)C(N)=O	C=CCCC(C)=C(N)O	25.0	24.6	<1
C=CCCC(C)C(N)=O	C=CCCC(C)C(=N)O	12.6	12.9	<1
O=[N+]([O-])C=CCc1ccco1	[O-][N+](O)=C=CCc1ccco1	38.9	38.1	<1
C=CCC(=O)c1cccc(C(=O)OC)c1	C=CC=C(O)c1cccc(C(=O)OC)c1	5.8	5.8	<1
C=CCC(=O)c1cccc(C(=O)OC)c1	CC=CC(=O)c1cccc(C(=O)OC)c1	-3.7	-4.2	>99